## Computed proton affinities (gas phase, 298.15 K, ±2 kJ/mol)

### N#CCC1CC1C=Cc1ccc(C#N)cc1

{"ion_formed": "N#CCC1CC1C=Cc1ccc(C#[NH+])cc1", "atom": "N", "proton_affinity_kj_per_mol": 836.4}
{"ion_formed": "N#Cc1ccc(C=CC2CC2CC#[NH+])cc1", "atom": "N", "proton_affinity_kj_per_mol": 795.6}

### CS(=O)C1CN1

{"ion_formed": "CS(=O)C1C[NH2+]1", "atom": "N", "proton_affinity_kj_per_mol": 900.4}
{"ion_formed": "CS(=[OH+])C1CN1", "atom": "O", "proton_affinity_kj_per_mol": 885.9}

### Nc1cc2ccc(O)cc2o1

{"ion_formed": "[NH3+]c1cc2ccc(O)cc2o1", "atom": "N", "proton_affinity_kj_per_mol": 852.7}
{"ion_formed": "Nc1cc2ccc([OH2+])cc2o1", "atom": "O", "proton_affinity_kj_per_mol": 775.6}

### O=C(NCBr)OCCc1ccccc1

{"ion_formed": "[OH+]=C(NCBr)OCCc1ccccc1", "atom": "O", "proton_affinity_kj_per_mol": 879.5}
{"ion_formed": "O=C(NCBr)[OH+]CCc1ccccc1", "atom": "O", "proton_affinity_kj_per_mol": 771.2}

### Cc1ccc(C(N)=O)o1

{"ion_formed": "Cc1ccc(C(N)=[OH+])o1", "atom": "O", "proton_affinity_kj_per_mol": 899.0}

### CCNc1cccc(CO)c1

{"ion_formed": "CC[NH2+]c1cccc(CO)c1", "atom": "N", "proton_affinity_kj_per_mol": 936.3}
{"ion_formed": "CCNc1cccc(C[OH2+])c1", "atom": "O", "proton_affinity_kj_per_mol": 822.9}

### CCCOc1cccc(CO)c1

{"ion_formed": "CCC[OH+]c1cccc(CO)c1", "atom": "O", "proton_affinity_kj_per_mol": 820.3}
{"ion_formed": "CCCOc1cccc(C[OH2+])c1", "atom": "O", "proton_affinity_kj_per_mol": 810.8}